Enthalpies of isomers, computed (isolated molecules, 298.15 K)

**C10H9ClOS (±1 kJ/mol)**

isomer	ΔH relative to the lowest isomer listed (kJ/mol)
C[S@](=O)C1=C[C@@H]1c1ccc(Cl)cc1	0
C[S@](=O)C1=C[C@H]1c1ccc(Cl)cc1	3

**C16H20F2O2S (±1.3 kJ/mol)**

isomer	ΔH relative to the lowest isomer listed (kJ/mol)
OCc1ccc([C@H](O)[C@H]2C[C@H]3CCSC[C@]3(F)C2)c(F)c1	0
OCc1ccc([C@H](O)[C@@H]2C[C@H]3CCSC[C@]3(F)C2)c(F)c1	2
OCc1ccc([C@H](O)[C@H]2C[C@H]3CCSC[C@@]3(F)C2)c(F)c1	13
OCc1ccc([C@H](O)[C@H]2C[C@@H]3CCSC[C@@]3(F)C2)c(F)c1	20

**C6H7NO4S (±0.9 kJ/mol)**

isomer	ΔH relative to the lowest isomer listed (kJ/mol)
C=C/C=C(\C(=O)[S@](C)=O)[N+](=O)[O-]	0
C=C/C=C(/C(=O)[S@](C)=O)[N+](=O)[O-]	2

**C15H27FN4O3 (±1.4 kJ/mol)**

isomer	ΔH relative to the lowest isomer listed (kJ/mol)
C#C[C@H]1N[C@@](NCC(N)=O)([C@H](C)CO)C[C@](C)(CCO)[C@@]1(N)F	0
C#C[C@H]1N[C@](NCC(N)=O)([C@@H](C)CO)C[C@@](C)(CCO)[C@]1(N)F	21
C#C[C@H]1N[C@](NCC(N)=O)([C@H](C)CO)C[C@@](C)(CCO)[C@@]1(N)F	30

**C9H13NO (±2 kJ/mol)**

isomer	ΔH relative to the lowest isomer listed (kJ/mol)
CCc1cccc(NCO)c1	0
CC(C)c1ccc(CO)cn1	6
CCOc1ccc(NC)cc1	49
C#CCC(=O)NCC1CCC1	197

**C14H25ClN4O (±1.3 kJ/mol)**

isomer	ΔH relative to the lowest isomer listed (kJ/mol)
C#C[C@H]1C[C@H]([C@](C)(Cl)CNC)CCC[C@H]1NN/C=N\O	0
C#C[C@H]1C[C@H]([C@@](C)(Cl)CNC)CCC[C@H]1NN/C=N\O	1
C#C[C@H]1C[C@H]([C@@](C)(Cl)CNC)CCC[C@H]1NN/C=N/O	9
C#C[C@H]1C[C@H]([C@](C)(Cl)CNC)CCC[C@H]1NN/C=N/O	15